Bond dissociation enthalpies, calculated (gas phase, 298.15 K, from a machine-learned potential, ±1.8 kJ/mol)

CO[SiH2]C:

bond: radicals formed | bond dissociation enthalpy (kJ/mol)
C-Si: CO[SiH2] + [CH3] (methyl radical) | 386.8
Si-H: CO[SiH]C + [H] (hydrogen atom) | 392.3
C-O: [CH3] (methyl radical) + C[SiH2][O] | 393.3
C-H: [CH2]O[SiH2]C + [H] (hydrogen atom) | 404.3
C-H: [CH2][SiH2]OC + [H] (hydrogen atom) | 426.6
O-Si: C[O] (methoxy radical) + C[SiH2] | 482.6

CC#CCC(F)C#N:

C-C: [CH2]C#CC + N#C[CH]F | 305.4
C-H: CC#C[CH]C(F)C#N + [H] (hydrogen atom) | 377.0
C-H: [CH2]C#CCC(F)C#N + [H] (hydrogen atom) | 384.3
C-H: CC#CC[C](F)C#N + [H] (hydrogen atom) | 386.3
C-F: CC#CC[CH]C#N + [F] (fluorine atom) | 424.8
C-C: CC#CC[CH]F + [C]#N | 483.8
C-C: [C]#CC + [CH2]C(F)C#N | 526.1
C-C: [CH3] (methyl radical) + [C]#CCC(F)C#N | 532.0